# Geometry (computed, gas phase, Å, at the energy minimum)

16
C4H6FNO3S
F -0.8611 0.5589 -1.5082
O -0.6096 0.7386 1.8237
H -1.9999 -0.8811 0.0029
C -1.4285 -1.4660 0.7154
S -0.0832 -0.5062 1.3195
O 0.7215 -1.3311 2.1622
C 0.9100 -0.1017 -0.1091
O 0.1511 2.1996 -0.3314
H -2.0235 -1.6986 1.5960
H 1.0575 -1.0066 -0.6949
N 1.9861 1.3789 -3.0019
H -1.0390 -2.3780 0.2723
C 1.2440 1.2581 -2.1254
H 1.8651 0.2111 0.3119
C 0.3385 1.0230 -0.9763
H -0.2289 2.0011 0.5433
SMILES: CS(=O)(=O)C[C@](O)(F)C#N